Tautomers (calculated, isolated molecules, 298.15 K, ±1.4 kJ/mol)

| tautomer A | tautomer B | ΔH (A to B) (kJ/mol) | ΔG (A to B) (kJ/mol) |
| --- | --- | --- | --- |
| O=C(C=CO)CCO | O=CCC(=O)CCO | 20 | 15 |
| O=CC=C(O)CCO | O=CCC(=O)CCO | 8 | 6 |
| O=CCC(O)=CCO | O=CCC(=O)CCO | -37 | -37 |
| OC=CC(O)C=S | O=CCC(=O)CS | -71 | -78 |
| OC=CC(O)=CS | O=CCC(=O)CS | -24 | -30 |
| O=C(C=CO)CS | O=CCC(=O)CS | 20 | 14 |
| O=CCC(O)C=S | O=CCC(=O)CS | -47 | -51 |
| O=NOCC(O)=CF | O=NOCC(=O)CF | -34 | -36 |
| O=NOC=C(O)CF | O=NOCC(=O)CF | -29 | -29 |
| C=C(C)C=C(O)F | C=C(C)CC(=O)F | -87 | -87 |
| C=CC=C(O)F | C=CCC(=O)F | -79 | -78 |
| CN(C)C=C(O)F | CN(C)CC(=O)F | -108 | -107 |
| COC(O)=CC(=O)F | COC(=O)CC(=O)F | -56 | -62 |
| COC(=O)C=C(O)F | COC(=O)CC(=O)F | -30 | -37 |
| CP(C)C=C(O)F | CP(C)CC(=O)F | -77 | -78 |
| N#CCC=C(O)F | N#CCCC(=O)F | -96 | -99 |
| N=CC(O)F | NCC(=O)F | -69 | -72 |
| NC=C(O)F | NCC(=O)F | -99 | -99 |
| NCC=C(O)F | NCCC(=O)F | -75 | -80 |